Conformers, computed (gas phase, atoms numbered as in the SMILES, hydrogens last, from a machine-learned potential, ±0.1 kcal/mol)

CC[C@@H]1CS[C@@H]1O[C@@H]1CCO[C@@H](C[C@H]2CCNC2)O[C@@H](N(C)C)C1

conformer: shape | ΔE (kcal/mol)
1: C1-C2-C3-C4 -74°; S5-C6-O7-C8 84°; C6-O7-C8-C9 -74°; O11-C12-C13-C14 -59°; C12-C13-C14-C15 -179° | 0.00
2: C1-C2-C3-C4 180°; S5-C6-O7-C8 96°; C6-O7-C8-C9 -71°; O11-C12-C13-C14 -157°; C12-C13-C14-C15 175° | 4.18
3: C1-C2-C3-C4 178°; S5-C6-O7-C8 69°; C6-O7-C8-C9 -166°; O11-C12-C13-C14 91°; C12-C13-C14-C15 75° | 4.70
4: C1-C2-C3-C4 180°; S5-C6-O7-C8 97°; C6-O7-C8-C9 -65°; O11-C12-C13-C14 -64°; C12-C13-C14-C15 76° | 5.06
5: C1-C2-C3-C4 -74°; S5-C6-O7-C8 61°; C6-O7-C8-C9 -165°; O11-C12-C13-C14 -68°; C12-C13-C14-C15 -63° | 5.96

CC[C@@H]1CS[C@H]1O[C@@H]1CCO[C@@H](C[C@@H]2CCNC2)O[C@@H](N(C)C)C1

1: C1-C2-C3-C4 178°; S5-C6-O7-C8 51°; C6-O7-C8-C9 -106°; O11-C12-C13-C14 -169°; C12-C13-C14-C15 -79° | 0.00
2: C1-C2-C3-C4 177°; S5-C6-O7-C8 -69°; C6-O7-C8-C9 -81°; O11-C12-C13-C14 -179°; C12-C13-C14-C15 174° | 0.21
3: C1-C2-C3-C4 177°; S5-C6-O7-C8 -72°; C6-O7-C8-C9 -82°; O11-C12-C13-C14 -179°; C12-C13-C14-C15 174° | 0.79
4: C1-C2-C3-C4 55°; S5-C6-O7-C8 -72°; C6-O7-C8-C9 -83°; O11-C12-C13-C14 -171°; C12-C13-C14-C15 -175° | 0.90
5: C1-C2-C3-C4 -66°; S5-C6-O7-C8 -70°; C6-O7-C8-C9 -80°; O11-C12-C13-C14 -56°; C12-C13-C14-C15 68° | 3.09

CC[C@@H]1CS[C@H]1O[C@@H]1CCO[C@H](C[C@H]2CCNC2)O[C@H](N(C)C)C1

1: C1-C2-C3-C4 56°; S5-C6-O7-C8 -71°; C6-O7-C8-C9 -82°; O11-C12-C13-C14 -69°; C12-C13-C14-C15 72° | 0.00
2: C1-C2-C3-C4 -67°; S5-C6-O7-C8 -92°; C6-O7-C8-C9 59°; O11-C12-C13-C14 -67°; C12-C13-C14-C15 70° | 0.84
3: C1-C2-C3-C4 -66°; S5-C6-O7-C8 62°; C6-O7-C8-C9 -138°; O11-C12-C13-C14 69°; C12-C13-C14-C15 171° | 1.44
4: C1-C2-C3-C4 178°; S5-C6-O7-C8 -89°; C6-O7-C8-C9 60°; O11-C12-C13-C14 52°; C12-C13-C14-C15 -77° | 1.91
5: C1-C2-C3-C4 -66°; S5-C6-O7-C8 -79°; C6-O7-C8-C9 -137°; O11-C12-C13-C14 175°; C12-C13-C14-C15 -178° | 1.99

CC[C@@H]1CS[C@@]2(CN)CCCC[C@@H]2[C@@H]1OC

1: C1-C2-C3-C4 -167°; S5-C6-C7-N8 67°; C6-C7-N8-H27 -63°; C13-C14-O15-C16 115°; C2 on C3 equatorial; C7 on C6 axial; C9 on C6 equatorial; C12 on C13 equatorial; O15 on C14 axial; S5 on C6 equatorial; C7 on C6 axial; C14 on C13 equatorial | 0.00
2: C1-C2-C3-C4 -64°; S5-C6-C7-N8 63°; C6-C7-N8-H27 66°; C13-C14-O15-C16 118°; C2 on C3 equatorial; C7 on C6 axial; C9 on C6 equatorial; C12 on C13 equatorial; O15 on C14 axial; S5 on C6 equatorial; C7 on C6 axial; C14 on C13 equatorial | 0.05
3: C1-C2-C3-C4 46°; S5-C6-C7-N8 63°; C6-C7-N8-H27 66°; C13-C14-O15-C16 117°; C2 on C3 equatorial; C7 on C6 axial; C9 on C6 equatorial; C12 on C13 equatorial; O15 on C14 axial; S5 on C6 equatorial; C7 on C6 axial; C14 on C13 equatorial | 1.88
4: C1-C2-C3-C4 -167°; S5-C6-C7-N8 -172°; C6-C7-N8-H27 86°; C13-C14-O15-C16 118°; C2 on C3 equatorial; C7 on C6 axial; C9 on C6 equatorial; C12 on C13 equatorial; O15 on C14 axial; S5 on C6 equatorial; C7 on C6 axial; C14 on C13 equatorial | 2.96
5: C1-C2-C3-C4 -64°; S5-C6-C7-N8 -50°; C6-C7-N8-H27 -74°; C13-C14-O15-C16 116°; C2 on C3 equatorial; C7 on C6 axial; C9 on C6 equatorial; C12 on C13 equatorial; O15 on C14 axial; S5 on C6 equatorial; C7 on C6 axial; C14 on C13 equatorial; hydrogen bond N8-H···O15 2.01 Å | 3.65

CC[C@@H]1CS[C@@]2(CN)CCCC[C@H]2[C@@H]1OC

1: C1-C2-C3-C4 43°; S5-C6-C7-N8 61°; C6-C7-N8-H27 -54°; C13-C14-O15-C16 71°; C2 on C3 equatorial; C7 on C6 axial; C9 on C6 equatorial; C12 on C13 axial; O15 on C14 axial; S5 on C6 axial; C7 on C6 equatorial; C14 on C13 equatorial | 0.00
2: C1-C2-C3-C4 -179°; S5-C6-C7-N8 67°; C6-C7-N8-H27 -157°; C13-C14-O15-C16 77°; C2 on C3 equatorial; C7 on C6 axial; C9 on C6 equatorial; C12 on C13 axial; O15 on C14 axial; S5 on C6 axial; C7 on C6 equatorial; C14 on C13 equatorial | 0.39
3: C1-C2-C3-C4 -179°; S5-C6-C7-N8 -44°; C6-C7-N8-H27 164°; C13-C14-O15-C16 77°; C2 on C3 equatorial; C7 on C6 axial; C9 on C6 equatorial; C12 on C13 axial; O15 on C14 axial; S5 on C6 axial; C7 on C6 equatorial; C14 on C13 equatorial; hydrogen bond N8-H···O15 2.02 Å | 1.21
4: C1-C2-C3-C4 43°; S5-C6-C7-N8 66°; C6-C7-N8-H27 84°; C13-C14-O15-C16 76°; C2 on C3 equatorial; C7 on C6 axial; C9 on C6 equatorial; C12 on C13 axial; O15 on C14 axial; S5 on C6 axial; C7 on C6 equatorial; C14 on C13 equatorial | 2.74
5: C1-C2-C3-C4 -154°; S5-C6-C7-N8 -59°; C6-C7-N8-H27 -168°; C13-C14-O15-C16 152° | 3.55

CC[C@@H]1CSC[C@@H]1C(F)F

1: C1-C2-C3-C4 -175°; C6-C7-C8-F9 57° | 0.00
2: C1-C2-C3-C4 -66°; C6-C7-C8-F9 173° | 0.22
3: C1-C2-C3-C4 -177°; C6-C7-C8-F9 -57° | 1.01
4: C1-C2-C3-C4 -64°; C6-C7-C8-F9 69° | 1.09
5: C1-C2-C3-C4 -171°; C6-C7-C8-F9 168° | 1.92